Computed conformers (isolated molecules, atoms numbered as in the SMILES, hydrogens last, ±0.1 kcal/mol)

**C[S@](=O)[C@@H]1N[C@H]1N**

conformer	shape	relative energy (kcal/mol)
1	C1-S2-C4-N5 145°; N5-C6-N7-H14 -86°	0.00
2	C1-S2-C4-N5 -77°; N5-C6-N7-H14 146°	2.06
3	C1-S2-C4-N5 -85°; N5-C6-N7-H14 29°	3.53
4	C1-S2-C4-N5 -73°; N5-C6-N7-H14 48°	4.03

15
C[S@](=O)[C@@H]1N[C@H]1N conformer 1, 0.00 kcal/mol
C -0.33 0.95 1.99
S -0.31 1.72 0.37
O -1.68 1.59 -0.20
C 0.65 0.43 -0.44
N 0.30 0.17 -1.84
C -0.05 -0.81 -0.80
N 0.62 -2.06 -0.75
H -0.90 1.59 2.65
H 0.70 0.86 2.35
H -0.80 -0.03 1.90
H 1.70 0.44 -0.20
H -0.54 0.71 -2.06
H -1.10 -0.86 -0.54
H 0.17 -2.73 -1.36
H 1.57 -1.96 -1.08

15
C[S@](=O)[C@@H]1N[C@H]1N conformer 2, 2.06 kcal/mol
C -1.04 2.20 -0.62
S -0.95 0.52 -1.26
O -2.32 -0.04 -1.21
C -0.09 -0.14 0.16
N 1.34 0.17 0.21
C 0.90 -1.21 -0.03
N 1.06 -2.13 1.05
H -1.56 2.80 -1.36
H -1.60 2.18 0.32
H -0.02 2.57 -0.47
H -0.68 -0.15 1.07
H 1.62 0.24 1.18
H 1.10 -1.54 -1.05
H 0.31 -2.81 1.05
H 1.93 -2.64 0.96

15
C[S@](=O)[C@@H]1N[C@H]1N conformer 3, 3.53 kcal/mol
C 2.11 1.04 -0.67
S 0.71 1.30 0.42
O 1.25 1.29 1.80
C -0.05 -0.28 0.11
N -0.93 -0.39 -1.07
C -1.53 -0.35 0.26
N -2.24 -1.53 0.63
H 2.72 1.94 -0.64
H 1.76 0.86 -1.69
H 2.68 0.19 -0.30
H 0.57 -1.14 0.33
H -1.02 0.50 -1.54
H -2.02 0.57 0.55
H -1.83 -2.33 0.17
H -2.19 -1.67 1.63

15
C[S@](=O)[C@@H]1N[C@H]1N conformer 4, 4.03 kcal/mol
C -1.13 1.35 -1.72
S -0.11 -0.13 -1.70
O -0.95 -1.24 -2.20
C -0.08 -0.26 0.08
N 0.76 0.75 0.75
C 1.15 -0.68 0.77
N 1.06 -1.50 1.93
H -0.61 2.14 -1.20
H -2.09 1.11 -1.25
H -1.29 1.61 -2.77
H -1.04 -0.55 0.50
H 0.33 1.00 1.64
H 2.03 -0.87 0.18
H 0.17 -1.43 2.39
H 1.80 -1.30 2.59

**C[S@](=O)[C@@H]1N[C@@H]1N**

conformer	shape	relative energy (kcal/mol)
1	C1-S2-C4-N5 142°; N5-C6-N7-H14 87°; hydrogen bond N7-H···O3 2.07 Å	0.00
2	C1-S2-C4-N5 150°; N5-C6-N7-H14 -36°; hydrogen bond N7-H···O3 2.05 Å	1.95
3	C1-S2-C4-N5 -80°; N5-C6-N7-H14 -150°	2.82
4	C1-S2-C4-N5 144°; N5-C6-N7-H14 -179°; hydrogen bond N7-H···O3 2.07 Å	2.82
5	C1-S2-C4-N5 -111°; N5-C6-N7-H14 -137°	3.11

15
C[S@](=O)[C@@H]1N[C@@H]1N conformer 1, 0.00 kcal/mol
C -1.19 -1.40 0.91
S 0.48 -0.85 1.27
O 0.39 0.49 1.91
C 0.95 -0.54 -0.44
N 1.81 0.63 -0.68
C 0.41 0.63 -1.17
N -0.63 1.43 -0.62
H -1.66 -1.63 1.86
H -1.72 -0.61 0.38
H -1.12 -2.30 0.29
H 1.24 -1.45 -0.95
H 1.82 1.17 0.19
H 0.36 0.55 -2.25
H -0.64 2.33 -1.07
H -0.51 1.55 0.38

15
C[S@](=O)[C@@H]1N[C@@H]1N conformer 2, 1.95 kcal/mol
C -0.21 0.72 1.99
S -0.58 -0.88 1.26
O 0.71 -1.62 1.19
C -0.93 -0.20 -0.37
N -0.63 -1.09 -1.49
C 0.13 0.17 -1.33
N 1.50 0.14 -0.97
H 0.62 1.16 1.45
H 0.04 0.54 3.03
H -1.10 1.35 1.93
H -1.86 0.36 -0.36
H -1.34 -1.01 -2.21
H -0.11 0.97 -2.02
H 1.68 -0.62 -0.32
H 2.08 0.02 -1.79

15
C[S@](=O)[C@@H]1N[C@@H]1N conformer 3, 2.82 kcal/mol
C -1.05 0.41 -2.03
S -0.35 -0.84 -0.95
O -1.39 -1.87 -0.74
C -0.35 0.18 0.51
N 0.77 1.13 0.57
C 0.75 0.02 1.51
N 1.84 -0.89 1.39
H -1.16 -0.04 -3.01
H -2.03 0.69 -1.64
H -0.38 1.26 -2.07
H -1.34 0.46 0.83
H 0.48 2.00 1.00
H 0.47 0.23 2.53
H 1.57 -1.82 1.66
H 2.17 -0.92 0.43

15
C[S@](=O)[C@@H]1N[C@@H]1N conformer 4, 2.82 kcal/mol
C -0.31 -1.65 1.13
S 1.19 -0.73 0.74
O 1.18 0.52 1.56
C 0.71 -0.25 -0.92
N 1.14 1.08 -1.36
C -0.28 0.85 -1.14
N -0.95 1.57 -0.11
H -0.20 -2.03 2.14
H -1.16 -0.98 1.05
H -0.39 -2.47 0.42
H 0.85 -1.06 -1.62
H 1.50 1.59 -0.55
H -0.85 0.81 -2.06
H -1.92 1.30 -0.05
H -0.50 1.45 0.78

**O=C(O)/C=C(/c1ccncc1)C1CC1**

conformer	shape	relative energy (kcal/mol)
1	O1-C2-O3-H15 0°; O1-C2-C4-C5 -1°; C4-C5-C6-C7 -83°; C4-C5-C12-C13 143°	0.00
2	O1-C2-O3-H15 0°; O1-C2-C4-C5 167°; C4-C5-C6-C7 -140°; C4-C5-C12-C13 -75°	2.76
3	O1-C2-O3-H15 0°; O1-C2-C4-C5 26°; C4-C5-C6-C7 -153°; C4-C5-C12-C13 33°	3.28
4	O1-C2-O3-H15 0°; O1-C2-C4-C5 -6°; C4-C5-C6-C7 -134°; C4-C5-C12-C13 -33°	3.37

**O=C(O)/C=C(\c1ccncc1)C1CC1**

conformer	shape	relative energy (kcal/mol)
1	O1-C2-O3-H15 0°; O1-C2-C4-C5 -11°; C4-C5-C6-C7 -59°; C4-C5-C12-C13 -13°	0.00
2	O1-C2-O3-H15 0°; O1-C2-C4-C5 6°; C4-C5-C6-C7 -110°; C4-C5-C12-C13 -86°	0.47
3	O1-C2-O3-H15 0°; O1-C2-C4-C5 1°; C4-C5-C6-C7 -94°; C4-C5-C12-C13 23°	0.68
4	O1-C2-O3-H15 179°; O1-C2-C4-C5 -156°; C4-C5-C6-C7 55°; C4-C5-C12-C13 14°	3.88

**CC(=O)N[C@H](C)O[C@H]1NC[C@H]1NN**

conformer	shape	relative energy (kcal/mol)
1	C1-C2-N4-C5 179°; C2-N4-C5-C6 -136°; N4-C5-O7-C8 -76°; C5-O7-C8-N9 164°; C10-C11-N12-N13 -69°	0.00
2	C1-C2-N4-C5 179°; C2-N4-C5-C6 -142°; N4-C5-O7-C8 -74°; C5-O7-C8-N9 -175°; C10-C11-N12-N13 -70°	0.01
3	C1-C2-N4-C5 -172°; C2-N4-C5-C6 -76°; N4-C5-O7-C8 76°; C5-O7-C8-N9 175°; C10-C11-N12-N13 -69°	1.19
4	C1-C2-N4-C5 -177°; C2-N4-C5-C6 -82°; N4-C5-O7-C8 -71°; C5-O7-C8-N9 79°; C10-C11-N12-N13 179°; hydrogen bond N13-H···O7 2.23 Å	3.05

**CC(=O)N[C@H](C)O[C@@H]1NC[C@H]1NN**

conformer	shape	relative energy (kcal/mol)
1	C1-C2-N4-C5 -166°; C2-N4-C5-C6 -166°; N4-C5-O7-C8 -107°; C5-O7-C8-N9 -117°; C10-C11-N12-N13 176°; hydrogen bond N13-H···O3 2.14 Å	0.00
2	C1-C2-N4-C5 -174°; C2-N4-C5-C6 -151°; N4-C5-O7-C8 -85°; C5-O7-C8-N9 -167°; C10-C11-N12-N13 -80°; hydrogen bond N12-H···O3 2.20 Å	0.77
3	C1-C2-N4-C5 -173°; C2-N4-C5-C6 -150°; N4-C5-O7-C8 -137°; C5-O7-C8-N9 -175°; C10-C11-N12-N13 170°	2.64
4	C1-C2-N4-C5 -171°; C2-N4-C5-C6 -157°; N4-C5-O7-C8 -127°; C5-O7-C8-N9 59°; C10-C11-N12-N13 171°; hydrogen bond N9-H···O3 2.06 Å	3.25
5	C1-C2-N4-C5 -175°; C2-N4-C5-C6 -83°; N4-C5-O7-C8 -64°; C5-O7-C8-N9 -126°; C10-C11-N12-N13 171°	4.36